Geometry and vibrations of N#CC/C=C\C=C\c1ccc(F)cc1, C12H10FN, computed (isolated molecules, Å, at the energy minimum)

Vibrational wavenumbers, cm⁻¹: 14, 18, 63, 74, 126, 157, 195, 215, 287, 347, 357, 374, 415, 432, 441, 516, 542, 569, 612, 648, 717, 752, 798, 824, 840, 870, 879, 926, 951, 953, 970, 974, 1007, 1013, 1032, 1115, 1145, 1179, 1226, 1235, 1272, 1273, 1298, 1317, 1325, 1339, 1352, 1434, 1456, 1471, 1551, 1633, 1654, 1662, 1697, 2299, 3055, 3124, 3143, 3156, 3176, 3184, 3186, 3196, 3217, 3218
Zero-point energy: 116.5 kcal/mol
Entropy at 298.15 K (vibrations below 60 cm^-1 counted as 60): 477.1 J/(mol K)
Rotational constants (GHz): 1.969, 0.214, 0.197

24
N#CC/C=C\C=C\c1ccc(F)cc1 C12H10FN
C 1.9543 -2.3979 2.2870
C 3.1221 -3.2045 1.9201
H 0.5568 2.0396 0.4749
C -1.3797 2.3408 -1.2537
H -2.8347 -0.8630 -2.8325
C -1.4173 -0.0543 -1.4211
C -2.8877 1.2712 -2.7501
C -0.8819 1.1020 -0.8388
H 0.3133 -1.0017 0.5004
C 0.1703 1.0703 0.1758
N 4.0545 -3.8276 1.6400
H 1.5734 -2.7841 3.2343
C -2.3849 2.4377 -2.2081
F -3.8577 1.3466 -3.6739
H -0.9745 3.2447 -0.8187
C 0.6874 -0.0218 0.7679
H -1.0455 -1.0283 -1.1369
H 1.1805 -2.5579 1.5402
H -2.7721 3.3922 -2.5308
C 2.3121 -0.9440 2.4260
H 3.0999 -0.7234 3.1337
C 1.7384 0.0699 1.7605
C -2.4196 0.0223 -2.3749
H 2.0925 1.0710 1.9786